Computed reaction energies (gas phase, 298.15 K, from a machine-learned potential, ±3 kJ/mol)

reaction	type	ΔH (kJ/mol)	ΔG (kJ/mol)
C#CCNC(=O)NC + water (O) -> aminomethylacetylene (C#CCN) + CNC(=O)O	hydrolysis of the C(=O)-N bond	6.8	0.0
C#CCNC(=O)NCN + hydrogen ([H][H]) -> C=CCNC(=O)NCN	hydrogenation of the C#C bond to C=C	-176.3	-137.7
C#CCNC(=O)NCS + methane (C) -> propyne (C#CC) + CNC(=O)NCS	exchange of groups with methane	3.4	-3.6
C=CCNC(=O)NC + hydrogen bromide (Br) -> CNC(=O)NCC(C)Br	addition of hydrogen bromide to the C=C bond	-92.1	-45.5
CCCNC(=O)NC + chlorine (ClCl) -> CCCNC(=O)NCCl + hydrogen chloride (Cl)	chlorination of a saturated carbon	-130.6	-124.7
CCCNC(=O)NCC + water (O) -> CCCN + CCNC(=O)O	hydrolysis of the C(=O)-N bond	15.4	8.5
CCCNC(=O)NCF + water (O) -> CCCNC(=O)O + NCF	hydrolysis of the C(=O)-N bond	-2.3	-8.9
CCCNC(=O)NCN + water (O) -> CCCN + NCNC(=O)O	hydrolysis of the C(=O)-N bond	15.8	7.8